Computed isomers (gas phase, 298.15 K, ±1 kJ/mol):

C7H10FNO3

| isomer | relative enthalpy (kJ/mol) |
| --- | --- |
| C=C[C@@H](OC/C=C\CF)[N+](=O)[O-] | 5.6 |
| C=C[C@@H](OC/C=C/CF)[N+](=O)[O-] | 0.0 |

C6H11NO2S

| isomer | relative enthalpy (kJ/mol) |
| --- | --- |
| CN(/C=C\S)CCC(=O)O | 8.3 |
| CN(/C=C/S)CCC(=O)O | 0.0 |

C11H23N3OS

| isomer | relative enthalpy (kJ/mol) |
| --- | --- |
| CC(C)(C)[C@@H]1CSCC[C@@H](/C=N\O)[C@@H]1NN | 12.8 |
| CC(C)(C)[C@@H]1CSCC[C@@H](/C=N/O)[C@@H]1NN | 6.2 |
| CC(C)(C)[C@@H]1CSCC[C@@H](/C=N/O)[C@H]1NN | 2.4 |
| CC(C)(C)[C@@H]1CSCC[C@@H](/C=N\O)[C@H]1NN | 0.0 |

C8H11ClF3NO2S

| isomer | relative enthalpy (kJ/mol) |
| --- | --- |
| CC(=O)N[C@@H]1C[C@@H](S)C[C@]1(Cl)OC(F)(F)F | 1.4 |
| CC(=O)N[C@@H]1C[C@H](S)C[C@@]1(Cl)OC(F)(F)F | 1.2 |
| CC(=O)N[C@@H]1C[C@H](S)C[C@]1(Cl)OC(F)(F)F | 0.8 |
| CC(=O)N[C@@H]1C[C@@H](S)C[C@@]1(Cl)OC(F)(F)F | 0.0 |